**Calculated electron affinities of radicals (isolated molecules, 298.15 K, ±0.7 kcal/mol)**

radical	anion	electron affinity (kcal/mol)
[CH2]S(=O)(=O)c1cccc(SCc2cccc(Br)c2)c1CC	[CH2-]S(=O)(=O)c1cccc(SCc2cccc(Br)c2)c1CC	57.0